Computed electron affinities of radicals (isolated molecules, 298.15 K, from a machine-learned potential, ±0.5 kcal/mol)

radical                             anion                                electron affinity (kcal/mol)
[CH2]S(=O)(=O)CC(C(=O)O)S(C)(=O)=O  [CH2-]S(=O)(=O)CC(C(=O)O)S(C)(=O)=O  75.2
CS(=O)(=O)[CH]C(C(=O)O)S(C)(=O)=O   CS(=O)(=O)[CH-]C(C(=O)O)S(C)(=O)=O   68.8
CS(=O)(=O)C[C](C(=O)O)S(C)(=O)=O    CS(=O)(=O)C[C-](C(=O)O)S(C)(=O)=O    83.9
CS(=O)(=O)CC(C([O])=O)S(C)(=O)=O    CS(=O)(=O)CC(C(=O)[O-])S(C)(=O)=O    110.5
[CH2]S(=O)(=O)C(CS(C)(=O)=O)C(=O)O  [CH2-]S(=O)(=O)C(CS(C)(=O)=O)C(=O)O  71.1
CSC[C](C(C)=O)C(=O)O                CSC[C-](C(C)=O)C(=O)O                73.2
CSCC(C(C)=O)C([O])=O                CSCC(C(C)=O)C(=O)[O-]                93.0
CSCC(CCl)C([O])=O                   CSCC(CCl)C(=O)[O-]                   88.7
C[Si](C)(C)C[C](C(=O)O)C(=O)O       C[Si](C)(C)C[C-](C(=O)O)C(=O)O       66.3
C[Si](C)(C)CC(C([O])=O)C(=O)O       C[Si](C)(C)CC(C(=O)[O-])C(=O)O       105.9
C[Si](C)(C)C[C](C(=O)O)C(F)F        C[Si](C)(C)C[C-](C(=O)O)C(F)F        53.4
C[Si](C)(C)CC(C([O])=O)C(F)F        C[Si](C)(C)CC(C(=O)[O-])C(F)F        92.8
C[Si](C)(C)C[C](C=O)C(=O)O          C[Si](C)(C)C[C-](C=O)C(=O)O          68.9
C[Si](C)(C)CC(C=O)C([O])=O          C[Si](C)(C)CC(C=O)C(=O)[O-]          93.1